Computed geometry and vibrations of CCOc1ccnnc1, C6H8N2O (isolated molecules, Å, at the energy minimum)

17
CCOc1ccnnc1
H 3.64 0.28 0.33
H -2.90 -1.27 -0.93
H -0.66 -1.36 1.15
H -0.39 2.67 -0.65
N 1.65 2.72 -0.44
H 1.52 -1.03 0.40
O -0.90 0.22 -0.15
C -2.52 -1.49 0.07
C 2.69 0.76 0.12
N 2.78 2.05 -0.16
H -3.08 -0.90 0.79
C 0.49 2.08 -0.42
H -2.68 -2.54 0.28
C -1.05 -1.17 0.15
C 0.35 0.72 -0.13
C 1.51 0.02 0.16
H -0.47 -1.76 -0.57

Vibrational wavenumbers, cm⁻¹: 70, 121, 165, 223, 260, 344, 397, 423, 533, 614, 668, 758, 830, 842, 855, 933, 945, 979, 1003, 1059, 1088, 1121, 1150, 1189, 1210, 1301, 1313, 1336, 1401, 1412, 1437, 1480, 1495, 1510, 1530, 1611, 1626, 3023, 3056, 3069, 3138, 3144, 3188, 3194, 3227
Zero-point energy: 360.5 kJ/mol
Entropy at 298.15 K (vibrations below 60 cm^-1 counted as 60): 370.8 J/(mol K)
Rotational constants (GHz): 5.269, 0.930, 0.798